Conformers of C#C[C@@H]1CC[C@@H](C(F)F)C[C@H]1CN, computed (isolated molecules, atoms numbered as in the SMILES, hydrogens last, ±0.1 kcal/mol)

conformer  shape                                                                                                                           energy above the lowest (kcal/mol)
1          C5-C6-C7-F8 -177°; C10-C11-C12-N13 62°; C11-C12-N13-H27 -82°; C2 on C3 equatorial; C7 on C6 equatorial; C12 on C11 equatorial   0.00
2          C5-C6-C7-F8 -59°; C10-C11-C12-N13 -154°; C11-C12-N13-H27 -66°; C2 on C3 equatorial; C7 on C6 equatorial; C12 on C11 equatorial  1.17
3          C5-C6-C7-F8 -60°; C10-C11-C12-N13 174°; C11-C12-N13-H27 53°; C2 on C3 equatorial; C7 on C6 equatorial; C12 on C11 equatorial    3.98
4          C5-C6-C7-F8 55°; C10-C11-C12-N13 -66°; C11-C12-N13-H27 -71°                                                                     5.06
5          C5-C6-C7-F8 68°; C10-C11-C12-N13 -173°; C11-C12-N13-H27 67°                                                                     5.14